Calculated isomers (isolated molecules, 298.15 K):

**C7H8O2S (±0.02 eV)**

| isomer | relative enthalpy (eV) |
| --- | --- |
| C#CCCOC(=S)CC=O | 0.000 |
| C#CC(=C)/C=C/S(C)(=O)=O | 0.503 |

**C9H12N8O3S (±0.013 eV)**

| isomer | relative enthalpy (eV) |
| --- | --- |
| O=S(=O)(Nc1cncnn1)[C@@H]1NCC[C@H]1Nc1nnco1 | 0.000 |
| O=S(=O)(Nc1cncnn1)[C@@H]1NCC[C@@H]1Nc1nnco1 | 0.027 |

**C9H18ClN (±0.009 eV)**

| isomer | relative enthalpy (eV) |
| --- | --- |
| CCN(C)[C@@H]1CCC[C@H](Cl)C1 | 0.000 |
| CCN(C)[C@@H]1CCC[C@@H](Cl)C1 | 0.016 |

**C5H8F2OSi (±0.008 eV)**

| isomer | relative enthalpy (eV) |
| --- | --- |
| O=C[C@@H](/C=C/[SiH3])C(F)F | 0.000 |
| O=C[C@@H](/C=C\[SiH3])C(F)F | 0.054 |